Isomers, computed (gas phase, 298.15 K)

C13H14N2O2 (±1.1 kJ/mol)

{"isomer": "CN(C)/C(O)=C\\C(=O)Cc1ccc(C#N)cc1", "relative_enthalpy_kj_per_mol": 76}
{"isomer": "CN(C)/C(O)=C/C(=O)Cc1ccc(C#N)cc1", "relative_enthalpy_kj_per_mol": 0}

C8H19NO3SSi (±3 kJ/mol)

{"isomer": "CCNCO[C@H](S)[Si](C)(C)[C@]1(O)CO1", "relative_enthalpy_kj_per_mol": 212}
{"isomer": "CN(CS(C)(=O)=O)C(=O)C[Si](C)(C)C", "relative_enthalpy_kj_per_mol": 0}
{"isomer": "CO/C(C[Si](C)(C)C)=N/CS(C)(=O)=O", "relative_enthalpy_kj_per_mol": 68}
{"isomer": "C[Si](C)(C)[C@H]1C[C@@H](S(N)(=O)=O)CCO1", "relative_enthalpy_kj_per_mol": 36}

C17H29NO5S (±1.4 kJ/mol)

{"isomer": "CN(CC(=O)O)[C@H]1CC[C@H](C[C@@H]2CCOC[C@H](C(=O)O)C2)CCS1", "relative_enthalpy_kj_per_mol": 7}
{"isomer": "CN(CC(=O)O)[C@H]1CC[C@H](C[C@@H]2CCOC[C@@H](C(=O)O)C2)CCS1", "relative_enthalpy_kj_per_mol": 2}
{"isomer": "CN(CC(=O)O)[C@H]1CC[C@H](C[C@H]2CCOC[C@@H](C(=O)O)C2)CCS1", "relative_enthalpy_kj_per_mol": 11}
{"isomer": "CN(CC(=O)O)[C@H]1CC[C@H](C[C@H]2CCOC[C@H](C(=O)O)C2)CCS1", "relative_enthalpy_kj_per_mol": 0}

C8H9N5O (±1 kJ/mol)

{"isomer": "N#C[C@]1(/C=N/O)Cc2[nH]cnc2CN1", "relative_enthalpy_kj_per_mol": 0}
{"isomer": "N#C[C@]1(/C=N\\O)Cc2[nH]cnc2CN1", "relative_enthalpy_kj_per_mol": 5}

C6H11NO3 (±0.8 kJ/mol)

{"isomer": "NC[C@H]1C[C@H](C(=O)O)CO1", "relative_enthalpy_kj_per_mol": 6}
{"isomer": "NC[C@H]1C[C@@H](C(=O)O)CO1", "relative_enthalpy_kj_per_mol": 0}

C14H15NO2 (±3 kJ/mol)

{"isomer": "C=C(/C=C/C1CCC1)c1ccc([N+](=O)[O-])cc1", "relative_enthalpy_kj_per_mol": 204}
{"isomer": "C=C(CO/C=C\\CC#N)c1ccc(OC)cc1", "relative_enthalpy_kj_per_mol": 0}
{"isomer": "C=C(/C=C/c1ccc([N+](=O)[O-])cc1)C1CCC1", "relative_enthalpy_kj_per_mol": 196}